Conformers (calculated, gas phase, atoms numbered as in the SMILES, hydrogens last, ±0.004 eV):

O=CCCC(=O)[N+](=O)[O-]

conformer: shape, relative energy (eV)
1: O1-C2-C3-C4 1°; C2-C3-C4-C5 68°; C3-C4-C5-O6 15°; C4-C5-N7-O8 172°, 0.000
2: O1-C2-C3-C4 0°; C2-C3-C4-C5 179°; C3-C4-C5-O6 -1°; C4-C5-N7-O8 -2°, 0.044
3: O1-C2-C3-C4 12°; C2-C3-C4-C5 -37°; C3-C4-C5-O6 138°; C4-C5-N7-O8 -14°, 0.046
4: O1-C2-C3-C4 -1°; C2-C3-C4-C5 -178°; C3-C4-C5-O6 101°; C4-C5-N7-O8 -178°, 0.069

C=CC[C@@H]1[C@@H]2[C@H](C3CC3)[C@H]12

1: C1-C2-C3-C4 119°; C2-C3-C4-C5 154°; C5-C6-C7-C8 -104°, 0.000
2: C1-C2-C3-C4 124°; C2-C3-C4-C5 -82°; C5-C6-C7-C8 96°, 0.016
3: C1-C2-C3-C4 118°; C2-C3-C4-C5 151°; C5-C6-C7-C8 103°, 0.018
4: C1-C2-C3-C4 8°; C2-C3-C4-C5 -84°; C5-C6-C7-C8 -104°, 0.042
5: C1-C2-C3-C4 5°; C2-C3-C4-C5 -73°; C5-C6-C7-C8 -126°, 0.052

NC(O)(O)Cc1ccc([N+](=O)[O-])cc1

1: H15-N1-C2-O3 65°; N1-C2-O3-H17 34°; N1-C2-O4-H18 -51°; N1-C2-C5-C6 53°; C2-C5-C6-C7 77°, 0.000
2: H15-N1-C2-O3 -76°; N1-C2-O3-H17 -46°; N1-C2-O4-H18 177°; N1-C2-C5-C6 176°; C2-C5-C6-C7 -97°, 0.018
3: H15-N1-C2-O3 -59°; N1-C2-O3-H17 -44°; N1-C2-O4-H18 44°; N1-C2-C5-C6 -180°; C2-C5-C6-C7 90°, 0.039
4: H15-N1-C2-O3 162°; N1-C2-O3-H17 178°; N1-C2-O4-H18 65°; N1-C2-C5-C6 -173°; C2-C5-C6-C7 94°, 0.049
5: H15-N1-C2-O3 74°; N1-C2-O3-H17 -53°; N1-C2-O4-H18 171°; N1-C2-C5-C6 -56°; C2-C5-C6-C7 -82°, 0.054

CC/C=C/Cc1ccc(Cl)cc1

1: C1-C2-C3-C4 117°; C3-C4-C5-C6 117°; C4-C5-C6-C7 124°, 0.000
2: C1-C2-C3-C4 119°; C3-C4-C5-C6 -1°; C4-C5-C6-C7 89°, 0.003
3: C1-C2-C3-C4 121°; C3-C4-C5-C6 -117°; C4-C5-C6-C7 38°, 0.008
4: C1-C2-C3-C4 118°; C3-C4-C5-C6 -120°; C4-C5-C6-C7 78°, 0.011
5: C1-C2-C3-C4 0°; C3-C4-C5-C6 119°; C4-C5-C6-C7 100°, 0.015

CC/C=C\Cc1ccc(Cl)cc1

1: C1-C2-C3-C4 119°; C3-C4-C5-C6 -113°; C4-C5-C6-C7 60°, 0.000
2: C1-C2-C3-C4 -118°; C3-C4-C5-C6 118°; C4-C5-C6-C7 120°, 0.000
3: C1-C2-C3-C4 -117°; C3-C4-C5-C6 117°; C4-C5-C6-C7 99°, 0.006
4: C1-C2-C3-C4 -119°; C3-C4-C5-C6 -117°; C4-C5-C6-C7 68°, 0.007